## Bond lengths and angles of CC(C)(C=O)CCl, calculated (isolated molecules, atoms numbered as in the SMILES, hydrogens last)

bond: length (Å)
C1-C2: 1.529
C2-C3: 1.529
C2-C4: 1.515
C4=O5: 1.206
C2-C6: 1.521
C6-Cl7: 1.788

angle: value (degrees)
C1-C2-C3: 110.2
C1-C2-C4: 107.3
C1-C2-C6: 112.0
C3-C2-C4: 107.3
C3-C2-C6: 112.0
C4-C2-C6: 107.8
C2-C4-O5: 125.3
C2-C6-Cl7: 112.2